**Electron affinities of radicals, calculated (isolated molecules, 298.15 K, from a machine-learned potential, ±0.4 kcal/mol)**

| radical | anion | electron affinity (kcal/mol) |
| --- | --- | --- |
| CCC(C)=N[O] | CCC(C)=N[O-] | 32.5 |
| CC(N)=N[O] | CC(N)=N[O-] | 34.6 |
| CC([NH])=NO | CC([NH-])=NO | 34.8 |
| CC(CN)=N[O] | CC(CN)=N[O-] | 37.1 |
| CC(CP(C)C)=N[O] | CC(CP(C)C)=N[O-] | 38.2 |
| CCC(COC)=N[O] | CCC(COC)=N[O-] | 39.8 |
| CC(CCl)=N[O] | CC(CCl)=N[O-] | 43.2 |
| CC(CO)=N[O] | CC(CO)=N[O-] | 45.4 |
| CC(Cl)=N[O] | CC(Cl)=N[O-] | 45.9 |
| CCCC(=N[O])B(O)O | CCCC(=N[O-])B(O)O | 46.1 |
| CC(CCO)=N[O] | CC(CCO)=N[O-] | 47.6 |
| CC([S])=NO | CC([S-])=NO | 56.2 |